Bond strengths (computed, gas phase, 298.15 K, from a machine-learned potential, ±2 kJ/mol)

CC(=O)c1cncc(S(C)(=O)=O)c1:

{"bond": "C-C", "radicals_formed": "methyl radical ([CH3]) + CS(=O)(=O)c1cncc([C]=O)c1", "bond_dissociation_enthalpy_kj_per_mol": 361.1}
{"bond": "C-C", "radicals_formed": "acetyl radical (C[C]=O) + CS(=O)(=O)c1c[c]cnc1", "bond_dissociation_enthalpy_kj_per_mol": 407.5}
{"bond": "C-S", "radicals_formed": "CC(=O)c1c[c]cnc1 + C[S](=O)=O", "bond_dissociation_enthalpy_kj_per_mol": 338.3}
{"bond": "C-S", "radicals_formed": "CC(=O)c1cncc([S](=O)=O)c1 + methyl radical ([CH3])", "bond_dissociation_enthalpy_kj_per_mol": 302.9}
{"bond": "C-H", "radicals_formed": "[CH2]C(=O)c1cncc(S(C)(=O)=O)c1 + hydrogen atom ([H])", "bond_dissociation_enthalpy_kj_per_mol": 403.5}
{"bond": "C-H", "radicals_formed": "CC(=O)c1[c]ncc(S(C)(=O)=O)c1 + hydrogen atom ([H])", "bond_dissociation_enthalpy_kj_per_mol": 446.5}
{"bond": "C-H", "radicals_formed": "CC(=O)c1cn[c]c(S(C)(=O)=O)c1 + hydrogen atom ([H])", "bond_dissociation_enthalpy_kj_per_mol": 453.9}
{"bond": "C-H", "radicals_formed": "[CH2]S(=O)(=O)c1cncc(C(C)=O)c1 + hydrogen atom ([H])", "bond_dissociation_enthalpy_kj_per_mol": 436.9}
{"bond": "C-H", "radicals_formed": "CC(=O)c1[c]c(S(C)(=O)=O)cnc1 + hydrogen atom ([H])", "bond_dissociation_enthalpy_kj_per_mol": 472.5}

CC(=O)c1cncc([N+](=O)[O-])c1:

{"bond": "C-C", "radicals_formed": "methyl radical ([CH3]) + O=[C]c1cncc([N+](=O)[O-])c1", "bond_dissociation_enthalpy_kj_per_mol": 362.1}
{"bond": "C-C", "radicals_formed": "acetyl radical (C[C]=O) + O=[N+]([O-])c1c[c]cnc1", "bond_dissociation_enthalpy_kj_per_mol": 407.3}
{"bond": "C-H", "radicals_formed": "[CH2]C(=O)c1cncc([N+](=O)[O-])c1 + hydrogen atom ([H])", "bond_dissociation_enthalpy_kj_per_mol": 404.1}
{"bond": "C-H", "radicals_formed": "CC(=O)c1[c]ncc([N+](=O)[O-])c1 + hydrogen atom ([H])", "bond_dissociation_enthalpy_kj_per_mol": 448.9}
{"bond": "C-H", "radicals_formed": "CC(=O)c1cn[c]c([N+](=O)[O-])c1 + hydrogen atom ([H])", "bond_dissociation_enthalpy_kj_per_mol": 458.8}
{"bond": "C-H", "radicals_formed": "CC(=O)c1[c]c([N+](=O)[O-])cnc1 + hydrogen atom ([H])", "bond_dissociation_enthalpy_kj_per_mol": 478.5}
{"bond": "C-N", "radicals_formed": "CC(=O)c1c[c]cnc1 + O=[N+][O-]", "bond_dissociation_enthalpy_kj_per_mol": 295.3}

CC(C)(C)c1cncc(-c2ccccc2)c1:

{"bond": "C-C", "radicals_formed": "methyl radical ([CH3]) + C[C](C)c1cncc(-c2ccccc2)c1", "bond_dissociation_enthalpy_kj_per_mol": 318.4}
{"bond": "C-C", "radicals_formed": "tert-butyl radical (C[C](C)C) + [c]1cncc(-c2ccccc2)c1", "bond_dissociation_enthalpy_kj_per_mol": 414.6}
{"bond": "C-C", "radicals_formed": "CC(C)(C)c1c[c]cnc1 + phenyl radical ([c]1ccccc1)", "bond_dissociation_enthalpy_kj_per_mol": 494.4}
{"bond": "C-H", "radicals_formed": "[CH2]C(C)(C)c1cncc(-c2ccccc2)c1 + hydrogen atom ([H])", "bond_dissociation_enthalpy_kj_per_mol": 427.4}
{"bond": "C-H", "radicals_formed": "CC(C)(C)c1[c]ncc(-c2ccccc2)c1 + hydrogen atom ([H])", "bond_dissociation_enthalpy_kj_per_mol": 442.2}
{"bond": "C-H", "radicals_formed": "CC(C)(C)c1cn[c]c(-c2ccccc2)c1 + hydrogen atom ([H])", "bond_dissociation_enthalpy_kj_per_mol": 445.9}
{"bond": "C-H", "radicals_formed": "CC(C)(C)c1cncc(-c2[c]cccc2)c1 + hydrogen atom ([H])", "bond_dissociation_enthalpy_kj_per_mol": 470.8}
{"bond": "C-H", "radicals_formed": "CC(C)(C)c1cncc(-c2c[c]ccc2)c1 + hydrogen atom ([H])", "bond_dissociation_enthalpy_kj_per_mol": 471.2}
{"bond": "C-H", "radicals_formed": "CC(C)(C)c1cncc(-c2cc[c]cc2)c1 + hydrogen atom ([H])", "bond_dissociation_enthalpy_kj_per_mol": 472.7}
{"bond": "C-H", "radicals_formed": "CC(C)(C)c1[c]c(-c2ccccc2)cnc1 + hydrogen atom ([H])", "bond_dissociation_enthalpy_kj_per_mol": 463.3}

CC(C)(C)c1cncc(Br)c1:

{"bond": "C-C", "radicals_formed": "methyl radical ([CH3]) + C[C](C)c1cncc(Br)c1", "bond_dissociation_enthalpy_kj_per_mol": 318.0}
{"bond": "C-C", "radicals_formed": "tert-butyl radical (C[C](C)C) + Brc1c[c]cnc1", "bond_dissociation_enthalpy_kj_per_mol": 416.1}
{"bond": "C-Br", "radicals_formed": "CC(C)(C)c1c[c]cnc1 + bromine atom ([Br])", "bond_dissociation_enthalpy_kj_per_mol": 342.5}
{"bond": "C-H", "radicals_formed": "[CH2]C(C)(C)c1cncc(Br)c1 + hydrogen atom ([H])", "bond_dissociation_enthalpy_kj_per_mol": 427.8}
{"bond": "C-H", "radicals_formed": "CC(C)(C)c1[c]ncc(Br)c1 + hydrogen atom ([H])", "bond_dissociation_enthalpy_kj_per_mol": 444.3}
{"bond": "C-H", "radicals_formed": "CC(C)(C)c1cn[c]c(Br)c1 + hydrogen atom ([H])", "bond_dissociation_enthalpy_kj_per_mol": 453.9}
{"bond": "C-H", "radicals_formed": "CC(C)(C)c1[c]c(Br)cnc1 + hydrogen atom ([H])", "bond_dissociation_enthalpy_kj_per_mol": 469.2}

CC(C)(C)c1cncc(C(C)(C)C)c1:

{"bond": "C-C", "radicals_formed": "methyl radical ([CH3]) + C[C](C)c1cncc(C(C)(C)C)c1", "bond_dissociation_enthalpy_kj_per_mol": 319.3}
{"bond": "C-C", "radicals_formed": "tert-butyl radical (C[C](C)C) + CC(C)(C)c1c[c]cnc1", "bond_dissociation_enthalpy_kj_per_mol": 413.2}
{"bond": "C-H", "radicals_formed": "[CH2]C(C)(C)c1cncc(C(C)(C)C)c1 + hydrogen atom ([H])", "bond_dissociation_enthalpy_kj_per_mol": 427.9}
{"bond": "C-H", "radicals_formed": "CC(C)(C)c1[c]ncc(C(C)(C)C)c1 + hydrogen atom ([H])", "bond_dissociation_enthalpy_kj_per_mol": 440.5}
{"bond": "C-H", "radicals_formed": "CC(C)(C)c1[c]c(C(C)(C)C)cnc1 + hydrogen atom ([H])", "bond_dissociation_enthalpy_kj_per_mol": 457.9}

CC(C)(C)c1cncc(C(F)(F)F)c1:

{"bond": "C-C", "radicals_formed": "methyl radical ([CH3]) + C[C](C)c1cncc(C(F)(F)F)c1", "bond_dissociation_enthalpy_kj_per_mol": 317.7}
{"bond": "C-C", "radicals_formed": "tert-butyl radical (C[C](C)C) + FC(F)(F)c1c[c]cnc1", "bond_dissociation_enthalpy_kj_per_mol": 419.2}
{"bond": "C-C", "radicals_formed": "CC(C)(C)c1c[c]cnc1 + F[C](F)F", "bond_dissociation_enthalpy_kj_per_mol": 459.4}
{"bond": "C-F", "radicals_formed": "CC(C)(C)c1cncc([C](F)F)c1 + fluorine atom ([F])", "bond_dissociation_enthalpy_kj_per_mol": 498.3}
{"bond": "C-H", "radicals_formed": "[CH2]C(C)(C)c1cncc(C(F)(F)F)c1 + hydrogen atom ([H])", "bond_dissociation_enthalpy_kj_per_mol": 427.8}
{"bond": "C-H", "radicals_formed": "CC(C)(C)c1[c]ncc(C(F)(F)F)c1 + hydrogen atom ([H])", "bond_dissociation_enthalpy_kj_per_mol": 444.5}
{"bond": "C-H", "radicals_formed": "CC(C)(C)c1cn[c]c(C(F)(F)F)c1 + hydrogen atom ([H])", "bond_dissociation_enthalpy_kj_per_mol": 451.6}
{"bond": "C-H", "radicals_formed": "CC(C)(C)c1[c]c(C(F)(F)F)cnc1 + hydrogen atom ([H])", "bond_dissociation_enthalpy_kj_per_mol": 469.7}